Conformers (computed, gas phase, atoms numbered as in the SMILES, hydrogens last, ±0.4 kJ/mol)

CC[C@@H](c1cc(C)n[nH]1)[C@@H](O)CC(=O)[C@H]1C[C@@H]2CCCN[C@H]2C1:

conformer,shape,ΔE (kJ/mol)
1,C1-C2-C3-C4 -180°; C2-C3-C4-C5 39°; C2-C3-C10-O11 176°; C3-C10-O11-H36 63°; C3-C10-C12-C13 165°; C16 on C17 equatorial; C23 on C22 equatorial,0.0
2,C1-C2-C3-C4 178°; C2-C3-C4-C5 -152°; C2-C3-C10-O11 174°; C3-C10-O11-H36 51°; C3-C10-C12-C13 174°; C16 on C17 equatorial; C23 on C22 equatorial,1.5
3,C1-C2-C3-C4 175°; C2-C3-C4-C5 21°; C2-C3-C10-O11 178°; C3-C10-O11-H36 71°; C3-C10-C12-C13 -50°; C16 on C17 equatorial; C23 on C22 equatorial,3.4
4,C1-C2-C3-C4 59°; C2-C3-C4-C5 -101°; C2-C3-C10-O11 -56°; C3-C10-O11-H36 -176°; C3-C10-C12-C13 177°; hydrogen bond N9-H···O11 2.20 Å; hydrogen bond O11-H···O14 2.01 Å,7.3
5,C1-C2-C3-C4 63°; C2-C3-C4-C5 -117°; C2-C3-C10-O11 64°; C3-C10-O11-H36 69°; C3-C10-C12-C13 -62°; hydrogen bond O11-H···O14 2.08 Å,10.5

CC[C@@H](c1cc(C)n[nH]1)[C@H](O)CC(=O)[C@@H]1C[C@@H]2CCCN[C@@H]2C1:

conformer,shape,ΔE (kJ/mol)
1,C1-C2-C3-C4 176°; C2-C3-C4-C5 -104°; C2-C3-C10-O11 -53°; C3-C10-O11-H36 -138°; C3-C10-C12-C13 91°; C16 on C17 equatorial; C23 on C22 axial; hydrogen bond O11-H···O14 1.88 Å,0.0
2,C1-C2-C3-C4 67°; C2-C3-C4-C5 39°; C2-C3-C10-O11 65°; C3-C10-O11-H36 177°; C3-C10-C12-C13 -176°; C16 on C17 equatorial; C23 on C22 axial; hydrogen bond O11-H···O14 2.04 Å,3.7
3,C1-C2-C3-C4 55°; C2-C3-C4-C5 -118°; C2-C3-C10-O11 176°; C3-C10-O11-H36 171°; C3-C10-C12-C13 177°; C16 on C17 axial; C23 on C22 equatorial; hydrogen bond O11-H···O14 2.10 Å; hydrogen bond N21-H···O14 2.28 Å,9.4
4,C1-C2-C3-C4 58°; C2-C3-C4-C5 67°; C2-C3-C10-O11 -177°; C3-C10-O11-H36 62°; C3-C10-C12-C13 -178°; C16 on C17 equatorial; C23 on C22 axial,11.7
5,C1-C2-C3-C4 -51°; C2-C3-C4-C5 -91°; C2-C3-C10-O11 -67°; C3-C10-O11-H36 180°; C3-C10-C12-C13 -178°; hydrogen bond N9-H···O11 2.14 Å; hydrogen bond O11-H···O14 1.96 Å,12.5

CC[C@@H](c1cc(F)ccc1NC(C)=O)c1ncccc1O:

conformer,shape,ΔE (kJ/mol)
1,C1-C2-C3-C4 170°; C2-C3-C4-C5 90°; C9-C10-N11-C12 113°; C10-N11-C12-C13 -173°; C2-C3-C15-N16 -25°; hydrogen bond O21-H···O14 1.81 Å,0.0
2,C1-C2-C3-C4 63°; C2-C3-C4-C5 82°; C9-C10-N11-C12 115°; C10-N11-C12-C13 -174°; C2-C3-C15-N16 -12°; hydrogen bond O21-H···O14 1.76 Å,2.4
3,C1-C2-C3-C4 173°; C2-C3-C4-C5 15°; C9-C10-N11-C12 77°; C10-N11-C12-C13 -12°; C2-C3-C15-N16 -62°; hydrogen bond O21-H···O14 1.91 Å,6.6
4,C1-C2-C3-C4 56°; C2-C3-C4-C5 -119°; C9-C10-N11-C12 20°; C10-N11-C12-C13 -178°; C2-C3-C15-N16 -41°; hydrogen bond N11-H···N16 1.93 Å,10.5
5,C1-C2-C3-C4 173°; C2-C3-C4-C5 25°; C9-C10-N11-C12 -21°; C10-N11-C12-C13 177°; C2-C3-C15-N16 126°; hydrogen bond N11-H···N16 2.04 Å,14.1

CC[C@@H](c1ccc2[nH]cnc2c1)n1nnnc1C(=O)P(C)C:

conformer,shape,ΔE (kJ/mol)
1,C1-C2-C3-C4 64°; C2-C3-C4-C5 64°; C2-C3-N13-N14 -32°; N16-C17-C18-O19 177°; C17-C18-P20-C21 64°,0.0
2,C1-C2-C3-C4 64°; C2-C3-C4-C5 -118°; C2-C3-N13-N14 -32°; N16-C17-C18-O19 173°; C17-C18-P20-C21 -60°,0.9
3,C1-C2-C3-C4 175°; C2-C3-C4-C5 -160°; C2-C3-N13-N14 113°; N16-C17-C18-O19 -138°; C17-C18-P20-C21 154°,1.8
4,C1-C2-C3-C4 -47°; C2-C3-C4-C5 87°; C2-C3-N13-N14 -17°; N16-C17-C18-O19 158°; C17-C18-P20-C21 -55°,7.1

CC[C@@H](c1ccc[nH]1)c1cc2cccc(C#N)c2nc1O:

conformer,shape,ΔE (kJ/mol)
1,C1-C2-C3-C4 69°; C2-C3-C4-C5 22°; C2-C3-C9-C10 -29°; N19-C20-O21-H36 2°,0.0
2,C1-C2-C3-C4 173°; C2-C3-C4-C5 17°; C2-C3-C9-C10 -32°; N19-C20-O21-H36 2°,0.2
3,C1-C2-C3-C4 62°; C2-C3-C4-C5 -115°; C2-C3-C9-C10 123°; N19-C20-O21-H36 -1°,0.4
4,C1-C2-C3-C4 177°; C2-C3-C4-C5 -115°; C2-C3-C9-C10 123°; N19-C20-O21-H36 -1°,0.7
5,C1-C2-C3-C4 -74°; C2-C3-C4-C5 2°; C2-C3-C9-C10 -101°; N19-C20-O21-H36 0°,3.0

CC[C@@H](c1cccc(CCO)c1C(=O)OC)[C@@H]1CC[C@@H]1S:

conformer,shape,ΔE (kJ/mol)
1,C1-C2-C3-C4 62°; C2-C3-C4-C5 55°; C7-C8-C9-C10 88°; C8-C9-C10-O11 -62°; C9-C10-O11-H35 66°,0.0
2,C1-C2-C3-C4 63°; C2-C3-C4-C5 55°; C7-C8-C9-C10 88°; C8-C9-C10-O11 -65°; C9-C10-O11-H35 -70°,7.5
3,C1-C2-C3-C4 67°; C2-C3-C4-C5 60°; C7-C8-C9-C10 91°; C8-C9-C10-O11 -180°; C9-C10-O11-H35 -174°,8.3
4,C1-C2-C3-C4 -62°; C2-C3-C4-C5 81°; C7-C8-C9-C10 85°; C8-C9-C10-O11 -180°; C9-C10-O11-H35 -74°,10.0
5,C1-C2-C3-C4 -61°; C2-C3-C4-C5 83°; C7-C8-C9-C10 86°; C8-C9-C10-O11 -179°; C9-C10-O11-H35 65°,14.0